## Computed geometry (isolated molecules, Å, at the energy minimum)

16
C4H7NO3S
S 0.950 -0.632 0.633
C 0.719 0.764 -0.460
H -0.418 1.509 -2.096
N -2.734 0.378 -0.316
H -0.050 -1.274 2.596
O -0.141 -0.449 -2.398
C -0.188 -0.403 1.958
C -1.716 0.468 -0.856
O 0.550 -1.808 -0.099
O 2.274 -0.536 1.162
H -1.205 -0.366 1.578
H 0.078 0.502 2.497
H 0.023 -1.245 -1.870
C -0.389 0.594 -1.505
H 0.573 1.652 0.154
H 1.674 0.845 -0.980

Structure: CS(=O)(=O)C[C@@H](O)C#N